Computed positions (bohr) and forces (hartree/bohr, ±0.00018), a distorted molecule. Atoms in the order of the SMILES, hydrogens last

# CC#CC/C(=N/CCC#N)OC

Energy above the relaxed shape: 0.0406 hartree

atom x y z Fx Fy Fz
C1 -4.674 -5.888 -4.306 -0.0117 0.0291 0.0329
C2 -3.132 -3.640 -3.615 -0.0037 -0.0020 -0.0104
C3 -1.982 -1.721 -3.151 0.0096 -0.0048 -0.0084
C4 -0.345 0.495 -2.724 -0.0516 0.0080 0.0216
C5 -0.172 0.983 0.085 0.0061 0.0797 0.0016
N6 -0.776 3.189 1.069 -0.0305 -0.0437 -0.0658
C7 -0.486 3.583 3.672 0.0369 -0.0321 0.0130
C8 1.835 5.257 3.818 0.0241 -0.0009 0.0653
C9 4.172 3.990 2.876 -0.0957 0.0539 0.0422
N10 5.817 3.105 1.888 0.0775 -0.0430 -0.0408
O11 0.941 -0.640 1.518 0.0398 -0.0709 0.0169
C12 2.808 -2.431 0.320 0.0177 0.0193 0.0726
H13 -6.693 -5.216 -4.353 0.0190 -0.0133 -0.0007
H14 -4.408 -7.201 -2.699 -0.0066 -0.0021 -0.0164
H15 -4.141 -6.635 -6.114 0.0030 -0.0063 -0.0041
H16 1.391 0.395 -3.668 0.0289 -0.0080 -0.0085
H17 -1.297 2.147 -3.457 -0.0024 0.0046 -0.0031
H18 -2.085 4.456 4.490 -0.0163 0.0149 0.0055
H19 -0.147 1.777 4.713 -0.0011 0.0146 -0.0028
H20 2.150 5.925 5.874 -0.0001 -0.0156 -0.0284
H21 1.539 6.985 2.870 -0.0019 0.0156 -0.0206
H22 3.469 -3.800 1.903 -0.0176 0.0268 -0.0260
H23 4.474 -1.291 -0.195 -0.0104 -0.0064 -0.0047
H24 1.909 -3.440 -1.093 -0.0131 -0.0172 -0.0306